## Calculated reaction enthalpies from bond strengths (isolated molecules, 298.15 K, bond dissociation enthalpies in kJ/mol, from a machine-learned potential, ±3 kJ/mol)

Fc1cccc2cc(C3CC3)[nH]c12 + bromine, BrBr → bromocyclopropane, BrC1CC1 + Fc1cccc2cc(Br)[nH]c12: ΔH 10.2 kJ/mol
  broken: C-C in Fc1cccc2cc(C3CC3)[nH]c12 504.5, Br-Br in bromine, BrBr 192.5
  formed: C-Br in bromocyclopropane, BrC1CC1 324.3, C-Br in Fc1cccc2cc(Br)[nH]c12 362.5